Geometry, calculated (isolated molecules, Å, at the energy minimum):

19
C5H9F3O2
H 0.9279 -2.0870 -0.5022
H 2.7292 -0.3233 0.7116
H 1.7239 -0.7554 -1.3596
C 0.3877 1.9960 1.1758
H -0.4959 -0.0779 -1.8964
H 0.2931 1.5319 2.1605
H -0.0440 -0.4461 1.0913
F -1.5436 -2.2201 -0.7267
H -1.2803 1.0250 -0.7733
C 0.3224 -0.1186 0.1124
C 1.3662 -1.0993 -0.3826
C -0.8411 0.0339 -0.8690
H 1.0219 2.8742 1.2476
F -2.9308 -0.7902 -1.5461
O 2.4282 -1.2188 0.5351
F -2.5113 -0.7961 0.5673
C -1.9565 -0.9477 -0.6435
O 1.0074 1.1146 0.2616
H -0.6041 2.3047 0.8362

Structure: CO[C@H](CO)CC(F)(F)F

17
C4H10O3
O 0.9946 1.9975 -0.3155
C -0.1441 -0.2191 1.3491
H -0.4209 -1.2538 1.5463
H 0.5185 -2.2320 -1.9346
H -0.6916 0.4016 2.0686
C -0.3910 1.6751 -0.3113
H 1.3898 1.4315 -0.9865
O 1.2491 -0.1302 1.5411
H 0.7010 -2.2045 -0.1700
H -0.8459 1.9402 -1.2677
H 1.5276 0.7135 1.1674
H -1.6817 -0.0203 -0.1103
C 0.0912 -1.8628 -1.0072
H -0.9250 -2.2537 -0.9020
H -0.8503 2.2731 0.4735
C -0.6053 0.1969 -0.0447
O 0.0840 -0.4530 -1.0962

Structure: COC(CO)CO

20
C5H9F3O3
C 0.4531 -0.6652 0.1195
H -1.5137 -0.0367 0.6855
O 1.2678 -2.9327 0.0547
O 0.0521 -0.8598 -1.2232
C -0.4808 0.2610 0.8619
O -0.2741 1.5938 0.3639
C 0.4376 -2.0421 0.7612
H 1.0091 -2.8549 -0.8685
C -1.1044 2.5185 0.8590
F -2.3852 2.2694 0.5650
H 1.7109 0.0491 -2.0714
C 0.6214 0.0504 -2.1522
H -0.2652 0.2436 1.9310
H 0.8172 -1.9882 1.7799
H 0.3351 -0.2981 -3.1401
F -1.0311 2.6130 2.1920
H 0.2524 1.0628 -1.9998
F -0.7795 3.6883 0.3399
H 1.4717 -0.2636 0.1474
H -0.5945 -2.4086 0.7941

Structure: CO[C@H](CO)COC(F)(F)F

23
C8H12O3
H -0.2131 -2.3560 -3.1112
C -1.2848 -0.3999 -3.0007
O -0.6008 0.2004 1.5205
H -2.2965 -0.8816 1.6841
O 0.4727 -0.9604 -1.7443
C -1.3478 -0.9486 1.1586
C -0.3840 -1.3707 -2.7202
C 1.5536 0.8994 2.1142
H 0.5091 1.9581 -0.1693
H -2.0703 -0.4537 -3.7328
H -1.5371 -0.9904 0.0852
C 0.7360 0.2045 1.0438
C -0.9675 0.6958 -2.1326
H 2.6091 0.8850 1.8470
H -1.4712 1.6431 -2.0575
O 1.4298 0.2465 3.3581
C 0.0999 0.3046 -1.3929
H -0.8275 -1.8590 1.4664
H 1.0863 -0.8279 0.9419
H 1.2282 1.9434 2.1848
C 0.8660 0.9353 -0.2917
H 1.9256 0.9790 -0.5582
H 0.4842 0.1532 3.5067

Structure: CO[C@H](CO)Cc1ccco1

16
C4H9BrO2
C 0.5102 -2.3121 -0.1703
O -2.0232 0.6967 0.8558
H 1.2356 -2.3278 0.6472
H 1.4385 0.0597 0.4022
Br 1.1874 2.7325 -0.7215
H -1.2824 2.5681 0.7624
H -0.7375 1.3019 -1.3498
H -0.2503 1.4461 1.6559
H -1.7006 -0.2016 0.7262
H 1.0327 -2.4957 -1.1124
O -0.1753 -1.0764 -0.2136
H -0.2313 -3.0886 -0.0116
C -0.9023 1.5498 0.7814
C -0.0909 1.2831 -0.4767
C 0.7174 0.0028 -0.4214
H 1.2720 -0.1386 -1.3539

Structure: COC[C@H](Br)CO

19
C5H12O2
H -0.1583 -0.5280 1.6650
H -0.9275 2.3202 0.6321
H -0.2969 -3.5045 -0.2999
H -0.6237 1.1082 -1.6350
H 0.8948 2.0053 -1.6238
H -1.3396 -0.1655 0.3933
O 0.1171 -1.5331 -0.1120
C 0.5551 0.8203 0.1366
H 0.8504 -0.7811 -1.7726
H -0.5437 -2.8535 1.3358
C -0.6550 -2.6508 0.2671
H -1.7140 -2.4876 0.0483
C 0.4399 1.0489 -1.3661
H 0.1394 1.9055 1.9725
O 1.1038 0.0716 -2.1405
H 1.6038 0.6134 0.3630
H 0.7311 2.9147 0.6544
C -0.2764 -0.3652 0.5870
C 0.0997 2.0611 0.8947

Structure: COC[C@H](C)CO